**Enthalpies of homolysis (computed, gas phase, 298.15 K, from a machine-learned potential, ±1.9 kJ/mol)**

O=C(CO)OCBr:

| bond | radicals formed | enthalpy of homolysis (kJ/mol) |
| --- | --- | --- |
| O-H | [O]CC(=O)OCBr + [H] | 458 |
| C-H | O=C(CO)O[CH]Br + [H] | 418 |
| C-O | O=[C]CO + [O]CBr | 407 |
| C-C | O=[C]OCBr + [CH2]O | 383 |
| C-O | [CH2]C(=O)OCBr + [OH] | 377 |
| C-O | [O]C(=O)CO + [CH2]Br | 373 |
| C-H | O=C([CH]O)OCBr + [H] | 352 |
| C-Br | [CH2]OC(=O)CO + [Br] | 284 |

O=C(CO)OCC(F)F:

| bond | radicals formed | enthalpy of homolysis (kJ/mol) |
| --- | --- | --- |
| C-F | O=C(CO)OC[CH]F + [F] | 498 |
| O-H | [O]CC(=O)OCC(F)F + [H] | 458 |
| C-H | O=C(CO)OC[C](F)F + [H] | 428 |
| C-O | O=[C]CO + [O]CC(F)F | 423 |
| C-H | O=C(CO)O[CH]C(F)F + [H] | 419 |
| C-C | [CH2]OC(=O)CO + F[CH]F | 387 |
| C-C | O=[C]OCC(F)F + [CH2]O | 385 |
| C-O | [O]C(=O)CO + [CH2]C(F)F | 382 |
| C-O | [CH2]C(=O)OCC(F)F + [OH] | 377 |
| C-H | O=C([CH]O)OCC(F)F + [H] | 352 |

O=C(CO)OCC1CC1:

| bond | radicals formed | enthalpy of homolysis (kJ/mol) |
| --- | --- | --- |
| O-H | [O]CC(=O)OCC1CC1 + [H] | 459 |
| C-H | O=C(CO)OCC1[CH]C1 + [H] | 456 |
| C-H | O=C(CO)OC[C]1CC1 + [H] | 450 |
| C-O | O=[C]CO + [O]CC1CC1 | 425 |
| C-C | [CH2]OC(=O)CO + [CH]1CC1 | 417 |
| C-H | O=C(CO)O[CH]C1CC1 + [H] | 405 |
| C-O | [CH2]C(=O)OCC1CC1 + [OH] | 382 |
| C-C | O=[C]OCC1CC1 + [CH2]O | 380 |
| C-O | [O]C(=O)CO + [CH2]C1CC1 | 379 |
| C-H | O=C([CH]O)OCC1CC1 + [H] | 355 |

O=C(CO)OCCO:

| bond | radicals formed | enthalpy of homolysis (kJ/mol) |
| --- | --- | --- |
| O-H | [O]CC(=O)OCCO + [H] | 457 |
| O-H | [O]CCOC(=O)CO + [H] | 447 |
| C-O | O=[C]CO + [O]CCO | 423 |
| C-H | O=C(CO)O[CH]CO + [H] | 417 |
| C-O | [CH2]COC(=O)CO + [OH] | 399 |
| C-O | [O]C(=O)CO + [CH2]CO | 390 |
| C-H | O=C(CO)OC[CH]O + [H] | 382 |
| C-C | O=[C]OCCO + [CH2]O | 380 |
| C-O | [CH2]C(=O)OCCO + [OH] | 379 |
| C-C | [CH2]OC(=O)CO + [CH2]O | 366 |
| C-H | O=C([CH]O)OCCO + [H] | 353 |

O=C(CO)OCCl:

| bond | radicals formed | enthalpy of homolysis (kJ/mol) |
| --- | --- | --- |
| O-H | [O]CC(=O)OCCl + [H] | 459 |
| C-H | O=C(CO)O[CH]Cl + [H] | 414 |
| C-O | O=[C]CO + [O]CCl | 407 |
| C-C | O=[C]OCCl + [CH2]O | 382 |
| C-O | [CH2]C(=O)OCCl + [OH] | 377 |
| C-O | [O]C(=O)CO + [CH2]Cl | 371 |
| C-H | O=C([CH]O)OCCl + [H] | 352 |
| C-Cl | [CH2]OC(=O)CO + [Cl] | 344 |

O=C(CO)OCF:

| bond | radicals formed | enthalpy of homolysis (kJ/mol) |
| --- | --- | --- |
| C-F | [CH2]OC(=O)CO + [F] | 481 |
| O-H | [O]CC(=O)OCF + [H] | 458 |
| C-H | O=C(CO)O[CH]F + [H] | 427 |
| C-O | [O]C(=O)CO + [CH2]F | 404 |
| C-O | O=[C]CO + [O]CF | 400 |
| C-C | O=[C]OCF + [CH2]O | 379 |
| C-O | [CH2]C(=O)OCF + [OH] | 377 |
| C-H | O=C([CH]O)OCF + [H] | 352 |